Heats of reaction, computed (gas phase, 298.15 K, ±0.5 kcal/mol):

reaction	type	ΔH (kcal/mol)	Gibbs energy of reaction (kcal/mol)
CC(C)C=CCBr + BrBr -> CC(C)C(Br)C(Br)CBr	addition of bromine to the C=C bond	-28.4	-15.9
CC(C)C=CCBr + [H][H] -> CC(C)CCCBr	hydrogenation of the C=C bond	-28.0	-18.7
CC(C)C=CCBr + ClCl -> CC(C)(Cl)C=CCBr + Cl	chlorination of a saturated carbon	-32.0	-30.9
CC(C)C=CCBr + C -> CC + CCC=CCBr	exchange of groups with methane	4.3	3.2
CC(C)C=CCBr + ClCl -> CC(C=CCBr)CCl + Cl	chlorination of a saturated carbon	-28.3	-27.8
CC(C)C=CCBr + Br -> CC(C)CC(Br)CBr	addition of hydrogen bromide to the C=C bond	-17.3	-6.0
CC(C)C=CCBr + C=CC=C -> CC(C)C1CC=CCC1CBr	Diels-Alder reaction with 1,3-butadiene	-37.8	-22.0
CC(C)C=CCBr + Cl -> CC(C)CC(Cl)CBr	addition of hydrogen chloride to the C=C bond	-15.1	-3.8